**Calculated conformers (gas phase, atoms numbered as in the SMILES, hydrogens last, ±0.1 kcal/mol)**

C#CC[C@@](O)(C#N)CC:

conformer  shape                                                   energy above the lowest (kcal/mol)
1          C2-C3-C4-O5 -55°; C3-C4-O5-H13 52°; C3-C4-C8-C9 -180°   0.00
2          C2-C3-C4-O5 -54°; C3-C4-O5-H13 52°; C3-C4-C8-C9 -60°    0.38
3          C2-C3-C4-O5 -56°; C3-C4-O5-H13 52°; C3-C4-C8-C9 61°     1.02
4          C2-C3-C4-O5 62°; C3-C4-O5-H13 -57°; C3-C4-C8-C9 -58°    1.43
5          C2-C3-C4-O5 -180°; C3-C4-O5-H13 67°; C3-C4-C8-C9 -179°  1.62

C=COC(=O)CO:

conformer  shape                                                                                                   energy above the lowest (kcal/mol)
1          C1-C2-O3-C4 -180°; C2-O3-C4-O5 0°; O3-C4-C6-O7 -180°; C4-C6-O7-H13 -1°; hydrogen bond O7-H···O5 2.10 Å  0.00
2          C1-C2-O3-C4 -178°; C2-O3-C4-O5 2°; O3-C4-C6-O7 27°; C4-C6-O7-H13 -44°                                   2.56
3          C1-C2-O3-C4 4°; C2-O3-C4-O5 0°; O3-C4-C6-O7 -179°; C4-C6-O7-H13 -1°; hydrogen bond O7-H···O5 2.09 Å     2.86
4          C1-C2-O3-C4 180°; C2-O3-C4-O5 0°; O3-C4-C6-O7 2°; C4-C6-O7-H13 179°                                     5.04
5          C1-C2-O3-C4 4°; C2-O3-C4-O5 2°; O3-C4-C6-O7 26°; C4-C6-O7-H13 -43°                                      5.60

C=CC[C@@H](C=C)OC/C=C/c1ccc(Cl)cc1:

conformer  shape                                                                                       energy above the lowest (kcal/mol)
1          C1-C2-C3-C4 119°; C2-C3-C4-C5 169°; C3-C4-C5-C6 114°; C3-C4-O7-C8 148°; C4-O7-C8-C9 -75°    0.00
2          C1-C2-C3-C4 118°; C2-C3-C4-C5 167°; C3-C4-C5-C6 107°; C3-C4-O7-C8 161°; C4-O7-C8-C9 -84°    0.07
3          C1-C2-C3-C4 -118°; C2-C3-C4-C5 64°; C3-C4-C5-C6 108°; C3-C4-O7-C8 159°; C4-O7-C8-C9 -73°    0.34
4          C1-C2-C3-C4 -120°; C2-C3-C4-C5 66°; C3-C4-C5-C6 -120°; C3-C4-O7-C8 169°; C4-O7-C8-C9 -176°  0.40
5          C1-C2-C3-C4 119°; C2-C3-C4-C5 173°; C3-C4-C5-C6 -118°; C3-C4-O7-C8 168°; C4-O7-C8-C9 -175°  0.48

C=CC[C@@H](C=C)OC/C=C\c1ccc(Cl)cc1:

conformer  shape                                                                                        energy above the lowest (kcal/mol)
1          C1-C2-C3-C4 118°; C2-C3-C4-C5 168°; C3-C4-C5-C6 108°; C3-C4-O7-C8 156°; C4-O7-C8-C9 170°     0.00
2          C1-C2-C3-C4 -121°; C2-C3-C4-C5 176°; C3-C4-C5-C6 -123°; C3-C4-O7-C8 167°; C4-O7-C8-C9 -175°  0.01
3          C1-C2-C3-C4 124°; C2-C3-C4-C5 -65°; C3-C4-C5-C6 109°; C3-C4-O7-C8 156°; C4-O7-C8-C9 176°     1.33

NCC(=O)C(=O)c1cccs1:

conformer  shape                                                                    energy above the lowest (kcal/mol)
1          H12-N1-C2-C3 58°; N1-C2-C3-O4 -1°; C2-C3-C5-O6 2°; C3-C5-C7-C8 178°      0.00
2          H12-N1-C2-C3 -57°; N1-C2-C3-O4 -1°; C2-C3-C5-O6 11°; C3-C5-C7-C8 1°      0.01
3          H12-N1-C2-C3 62°; N1-C2-C3-O4 0°; C2-C3-C5-O6 22°; C3-C5-C7-C8 1°        0.02
4          H12-N1-C2-C3 -36°; N1-C2-C3-O4 14°; C2-C3-C5-O6 -16°; C3-C5-C7-C8 -2°    0.62
5          H12-N1-C2-C3 -161°; N1-C2-C3-O4 140°; C2-C3-C5-O6 -32°; C3-C5-C7-C8 -3°  1.16

NC[C@@H](Oc1ccccc1)c1ccccc1:

conformer  shape                                                                                        energy above the lowest (kcal/mol)
1          H17-N1-C2-C3 -54°; N1-C2-C3-O4 60°; C2-C3-O4-C5 -165°; C3-O4-C5-C6 176°; C2-C3-C11-C12 -90°  0.00
2          H17-N1-C2-C3 179°; N1-C2-C3-O4 63°; C2-C3-O4-C5 -158°; C3-O4-C5-C6 70°; C2-C3-C11-C12 102°   1.94
3          H17-N1-C2-C3 -66°; N1-C2-C3-O4 63°; C2-C3-O4-C5 -155°; C3-O4-C5-C6 66°; C2-C3-C11-C12 95°    2.02
4          H17-N1-C2-C3 -58°; N1-C2-C3-O4 -60°; C2-C3-O4-C5 -77°; C3-O4-C5-C6 -6°; C2-C3-C11-C12 75°    2.10
5          H17-N1-C2-C3 -173°; N1-C2-C3-O4 175°; C2-C3-O4-C5 -78°; C3-O4-C5-C6 178°; C2-C3-C11-C12 98°  2.17